# Computed geometry and vibrations (gas phase, Å, at the energy minimum)

## O=C(O)c1cccc2nccc(O)c12, C10H7NO3

Harmonic vibrations (cm^-1): 35, 52, 152, 205, 253, 278, 318, 365, 441, 473, 477, 517, 541, 548, 586, 614, 639, 658, 712, 776, 782, 812, 817, 836, 847, 874, 957, 981, 991, 1008, 1056, 1112, 1147, 1159, 1197, 1233, 1241, 1305, 1323, 1377, 1385, 1426, 1448, 1477, 1499, 1557, 1612, 1646, 1658, 1749, 3169, 3201, 3216, 3217, 3241, 3396, 3772
Zero-point energy: 4.238 eV
Entropy at 298.15 K (vibrations below 60 cm^-1 counted as 60): 420.3 J/(mol K)
Rotational constants (GHz): 1.096, 0.693, 0.427

21
O=C(O)c1cccc2nccc(O)c12
O 0.9071 -2.8582 0.0734
C 1.5513 -1.8284 0.1511
O 2.8728 -1.9031 0.3641
C 1.0526 -0.4389 -0.0002
C 2.0392 0.5037 -0.2241
C 1.7431 1.8538 -0.4630
C 0.4411 2.2585 -0.4624
C -0.6146 1.3446 -0.2156
N -1.8498 1.9099 -0.2137
C -2.8663 1.1143 0.0382
C -2.7380 -0.2493 0.2923
C -1.4951 -0.8505 0.2849
O -1.4873 -2.1552 0.5604
C -0.3389 -0.0413 0.0176
H 3.0748 -2.8461 0.4106
H 3.0682 0.1846 -0.2279
H 2.5446 2.5542 -0.6447
H 0.1555 3.2851 -0.6389
H -3.8480 1.5719 0.0405
H -3.6010 -0.8648 0.4972
H -0.6114 -2.5448 0.3602

## O=C(O)c1cccc2ncncc12, C9H6N2O2

Harmonic vibrations (cm^-1): 32, 92, 176, 201, 211, 349, 367, 389, 466, 475, 510, 541, 592, 596, 645, 660, 728, 770, 787, 830, 860, 884, 952, 964, 998, 1011, 1022, 1084, 1110, 1170, 1190, 1226, 1248, 1280, 1341, 1378, 1405, 1416, 1444, 1494, 1518, 1609, 1623, 1657, 1793, 3192, 3198, 3215, 3229, 3233, 3778
Zero-point energy: 3.778 eV
Entropy at 298.15 K (vibrations below 60 cm^-1 counted as 60): 404.2 J/(mol K)
Rotational constants (GHz): 1.401, 0.736, 0.484

19
O=C(O)c1cccc2ncncc12
O 2.0498 -0.7124 2.0602
C 0.8857 -0.4113 2.1517
O 0.2516 -0.3967 3.3425
C -0.0029 -0.0113 1.0290
C -1.2279 0.5496 1.3132
C -2.0899 0.9828 0.2842
C -1.7241 0.8490 -1.0267
C -0.4756 0.2673 -1.3545
N -0.1567 0.1479 -2.6730
C 0.9970 -0.4074 -2.9417
N 1.9057 -0.8880 -2.0562
C 1.6080 -0.7665 -0.7824
C 0.3977 -0.1704 -0.3338
H 0.9187 -0.6474 3.9934
H -1.5275 0.6636 2.3431
H -3.0414 1.4236 0.5439
H -2.3583 1.1719 -1.8392
H 1.2653 -0.5037 -3.9853
H 2.3248 -1.1406 -0.0685

## O=C(O)c1ccccc1/C=N/[C@@]12NCCC[C@@H]1CC[C@@H]2Br, C16H19BrN2O2

Harmonic vibrations (cm^-1): 3, 32, 54, 64, 82, 89, 110, 140, 165, 174, 213, 246, 256, 287, 299, 304, 337, 365, 385, 412, 440, 475, 490, 505, 539, 572, 582, 600, 624, 650, 658, 699, 727, 759, 769, 779, 809, 810, 834, 861, 887, 906, 912, 921, 955, 974, 986, 993, 1012, 1019, 1023, 1030, 1046, 1066, 1074, 1093, 1110, 1121, 1134, 1152, 1159, 1183, 1192, 1197, 1223, 1229, 1240, 1262, 1284, 1296, 1302, 1317, 1324, 1328, 1332, 1345, 1364, 1373, 1374, 1401, 1403, 1424, 1472, 1482, 1490, 1492, 1497, 1513, 1514, 1515, 1526, 1610, 1644, 1716, 1786, 2934, 2962, 3027, 3048, 3053, 3069, 3072, 3077, 3086, 3092, 3098, 3110, 3116, 3141, 3176, 3194, 3210, 3226, 3553
Zero-point energy: 9.030 eV
Entropy at 298.15 K (vibrations below 60 cm^-1 counted as 60): 582.1 J/(mol K)
Rotational constants (GHz): 0.355, 0.168, 0.152

40
O=C(O)c1ccccc1/C=N/[C@@]12NCCC[C@@H]1CC[C@@H]2Br
O 3.5122 -1.7878 -2.6753
C 2.6864 -1.2083 -2.0118
O 2.0824 -1.8160 -1.0091
C 2.3431 0.2421 -2.3497
C 3.0648 0.7131 -3.4488
C 2.9224 2.0021 -3.9429
C 2.0336 2.8745 -3.3345
C 1.3075 2.4324 -2.2410
C 1.4338 1.1343 -1.7251
C 0.5579 0.9128 -0.5616
N 0.4498 -0.1654 0.0995
C -0.4261 -0.2393 1.2751
N -1.4414 0.7639 1.4180
C -2.5106 0.7242 0.4268
C -3.2514 -0.5963 0.5517
C -2.2731 -1.7552 0.3930
C -1.0813 -1.6310 1.3366
C -1.3917 -1.8371 2.8328
C -0.4578 -0.8794 3.6090
C 0.4456 -0.2962 2.5312
Br 1.2141 1.4276 2.9999
H 1.4258 -1.2266 -0.5336
H 3.7538 0.0219 -3.9091
H 3.5057 2.3164 -4.7964
H 1.9056 3.8833 -3.6993
H 0.6153 3.1096 -1.7580
H -0.0330 1.7884 -0.2859
H -1.0553 1.6851 1.5683
H -3.1773 1.5621 0.6247
H -2.1421 0.8307 -0.6033
H -4.0311 -0.6577 -0.2078
H -3.7382 -0.6349 1.5272
H -2.7729 -2.7102 0.5637
H -1.9043 -1.7712 -0.6363
H -0.3150 -2.3460 1.0301
H -2.4314 -1.6001 3.0492
H -1.2293 -2.8772 3.1100
H -1.0277 -0.0806 4.0760
H 0.1260 -1.3778 4.3796
H 1.3051 -0.9302 2.3270

## O=C(O)c1ccccc1/C=N/[C@@]12NCCC[C@@H]1CC[C@H]2Br, C16H19BrN2O2

Harmonic vibrations (cm^-1): 14, 34, 46, 67, 78, 85, 104, 138, 147, 180, 194, 226, 245, 274, 297, 326, 330, 367, 385, 403, 426, 475, 487, 503, 531, 557, 589, 601, 605, 636, 644, 668, 718, 721, 736, 763, 796, 812, 818, 831, 864, 882, 890, 908, 928, 950, 960, 975, 991, 1002, 1014, 1046, 1058, 1064, 1083, 1086, 1092, 1108, 1142, 1154, 1164, 1180, 1185, 1188, 1207, 1216, 1235, 1236, 1244, 1274, 1300, 1309, 1312, 1324, 1330, 1339, 1364, 1368, 1374, 1386, 1399, 1402, 1410, 1477, 1482, 1485, 1500, 1500, 1509, 1517, 1524, 1619, 1646, 1695, 1782, 2973, 3034, 3042, 3057, 3065, 3078, 3080, 3087, 3094, 3106, 3129, 3134, 3135, 3189, 3203, 3211, 3225, 3503, 3777
Zero-point energy: 9.030 eV
Entropy at 298.15 K (vibrations below 60 cm^-1 counted as 60): 587.5 J/(mol K)
Rotational constants (GHz): 0.364, 0.184, 0.140

40
O=C(O)c1ccccc1/C=N/[C@@]12NCCC[C@@H]1CC[C@H]2Br
O -1.4169 -0.3757 2.5983
C -2.3394 -1.1152 2.3498
O -3.0608 -1.6981 3.3288
C -2.8198 -1.4706 0.9921
C -4.0882 -2.0361 0.8411
C -4.5919 -2.3043 -0.4229
C -3.8268 -2.0116 -1.5474
C -2.5618 -1.4602 -1.4044
C -2.0411 -1.1812 -0.1403
C -0.6628 -0.6498 -0.0599
N -0.2315 0.1097 -0.9826
C 1.1352 0.6122 -0.9469
N 1.0888 2.0713 -0.9426
C 0.6995 2.6378 0.3502
C 1.7766 2.3197 1.3689
C 1.9045 0.8073 1.5066
C 2.1035 0.1283 0.1516
C 3.5087 0.3415 -0.4554
C 3.3191 0.5956 -1.9645
C 1.8682 0.2416 -2.2438
Br 1.6951 -1.6780 -2.6033
H -2.6854 -1.3747 4.1571
H -4.6774 -2.2492 1.7194
H -5.5759 -2.7371 -0.5300
H -4.2120 -2.2215 -2.5352
H -1.9449 -1.2447 -2.2648
H -0.0565 -0.9724 0.7810
H 0.4156 2.3483 -1.6481
H -0.2641 2.2450 0.7027
H 0.5935 3.7138 0.2175
H 1.5251 2.7633 2.3328
H 2.7177 2.7613 1.0353
H 0.9975 0.4311 1.9846
H 2.7395 0.5459 2.1603
H 1.9488 -0.9458 0.2657
H 4.1283 -0.5357 -0.2761
H 4.0061 1.1897 0.0124
H 3.4516 1.6523 -2.1878
H 4.0022 0.0232 -2.5864
H 1.4320 0.7232 -3.1138